## Calculated tautomeric equilibria (isolated molecules, 298.15 K, ±1.7 kJ/mol)

tautomer A	tautomer B	ΔH (A to B) (kJ/mol)	ΔG (A to B) (kJ/mol)
Cc1ccnc(N)c1	Cc1cc[nH]c(=N)c1	55	57
Cc1ccnc(S)c1	Cc1cc[nH]c(=S)c1	4	7
Clc1ccnc(Cc2ccccc2)c1	ClC1=CC(=Cc2ccccc2)NC=C1	72	71
Fc1cc(S)ccn1	FC1=NC=CC(=S)C1	91	90
Fc1cc(S)ccn1	Fc1cc(=S)cc[nH]1	50	51
Fc1ccnc(Cc2ccccc2)c1	FC1=CC(=Cc2ccccc2)NC=C1	74	74
N#Cc1cc(C(N)=O)ccn1	N#Cc1cc(C(=N)O)ccn1	48	49
N#Cc1cc(N)ccn1	N#Cc1cc(=N)cc[nH]1	74	73
N#Cc1cc(O)ccn1	N#CC1=NC=CC(=O)C1	87	83
N#Cc1cc(O)ccn1	N#Cc1cc(=O)cc[nH]1	21	20
N#Cc1cc(S)ccn1	N#Cc1cc(=S)cc[nH]1	35	36
N#Cc1cc(S)ccn1	N#CC1=NC=CC(=S)C1	109	108
N#Cc1ccnc(C(N)=O)c1	N#Cc1ccnc(C(=N)O)c1	56	58
N#Cc1ccnc(Cc2ccccc2)c1	N#CC1=CC(=Cc2ccccc2)NC=C1	66	65